Reaction thermochemistry, computed (isolated molecules, 298.15 K, machine-learned potential, ±4 kJ/mol):

| reaction | heat of reaction (kJ/mol) | Gibbs energy of reaction (kJ/mol) |
| --- | --- | --- |
| ethane, CC + CC(=O)Oc1ccc2nc(C)[nH]c2c1 = CCc1nc2ccc(OC(C)=O)cc2[nH]1 + methane, C | -9.8 | -5.6 |
| CCc1nc2ccc(OC(C)=O)c([N+](=O)[O-])c2[nH]1 + water, O = CCc1nc2ccc(OC(C)=O)cc2[nH]1 + nitric acid, O[N+](=O)[O-] | 126.6 | 115.9 |
| CC(=O)Oc1ccc2nc(C(C)Cl)[nH]c2c1 + hydrogen chloride, Cl = CCc1nc2ccc(OC(C)=O)cc2[nH]1 + chlorine, ClCl | 124.7 | 119.8 |
| CC(=O)Oc1ccc2nc(CCCl)[nH]c2c1 + hydrogen chloride, Cl = CCc1nc2ccc(OC(C)=O)cc2[nH]1 + chlorine, ClCl | 122.2 | 117.3 |
| acetic acid, CC(=O)O + CCc1nc2ccc(O)cc2[nH]1 = CCc1nc2ccc(OC(C)=O)cc2[nH]1 + water, O | 5.6 | 10.9 |
| CCc1nc2c(Cl)cc(OC(C)=O)cc2[nH]1 + hydrogen chloride, Cl = CCc1nc2ccc(OC(C)=O)cc2[nH]1 + chlorine, ClCl | 116.5 | 113.7 |
| CCc1nc2cc([N+](=O)[O-])c(OC(C)=O)cc2[nH]1 + water, O = CCc1nc2ccc(OC(C)=O)cc2[nH]1 + nitric acid, O[N+](=O)[O-] | 114.3 | 105.0 |
| CCc1nc2cc(Cl)c(OC(C)=O)cc2[nH]1 + hydrogen chloride, Cl = CCc1nc2ccc(OC(C)=O)cc2[nH]1 + chlorine, ClCl | 117.1 | 113.6 |
| CCc1nc2cc(Cl)c(OC)cc2[nH]1 + hydrogen chloride, Cl = CCc1nc2ccc(OC)cc2[nH]1 + chlorine, ClCl | 112.5 | 110.6 |
| CCc1nc2ccc(OC)c(Cl)c2[nH]1 + hydrogen chloride, Cl = CCc1nc2ccc(OC)cc2[nH]1 + chlorine, ClCl | 118.6 | 117.0 |
| ethane, CC + COc1ccc2nc(C)[nH]c2c1 = CCc1nc2ccc(OC)cc2[nH]1 + methane, C | -10.1 | -5.2 |
| COc1ccc2nc(C(C)Cl)[nH]c2c1 + hydrogen chloride, Cl = CCc1nc2ccc(OC)cc2[nH]1 + chlorine, ClCl | 125.6 | 121.9 |
| CCc1nc2ccc(OCCl)cc2[nH]1 + hydrogen chloride, Cl = CCc1nc2ccc(OC)cc2[nH]1 + chlorine, ClCl | 127.2 | 124.5 |
| CCc1nc2c([N+](=O)[O-])cc(OC)cc2[nH]1 + water, O = CCc1nc2ccc(OC)cc2[nH]1 + nitric acid, O[N+](=O)[O-] | 111.5 | 106.3 |
| CCc1nc2cc([N+](=O)[O-])c(OC)cc2[nH]1 + water, O = CCc1nc2ccc(OC)cc2[nH]1 + nitric acid, O[N+](=O)[O-] | 104.4 | 99.4 |
| CCc1nc2c([N+](=O)[O-])cc(S(C)(=O)=O)cc2[nH]1 + water, O = CCc1nc2ccc(S(C)(=O)=O)cc2[nH]1 + nitric acid, O[N+](=O)[O-] | 101.1 | 95.3 |
| CS(=O)(=O)c1ccc2nc(CCCl)[nH]c2c1 + hydrogen chloride, Cl = CCc1nc2ccc(S(C)(=O)=O)cc2[nH]1 + chlorine, ClCl | 121.1 | 116.6 |
| ethane, CC + Cc1nc2ccc(S(C)(=O)=O)cc2[nH]1 = CCc1nc2ccc(S(C)(=O)=O)cc2[nH]1 + methane, C | -10.3 | -5.2 |
| CCc1nc2ccc(S(C)(=O)=O)c([N+](=O)[O-])c2[nH]1 + water, O = CCc1nc2ccc(S(C)(=O)=O)cc2[nH]1 + nitric acid, O[N+](=O)[O-] | 100.1 | 91.3 |
| CCc1nc2c(Cl)cc(S(C)(=O)=O)cc2[nH]1 + hydrogen chloride, Cl = CCc1nc2ccc(S(C)(=O)=O)cc2[nH]1 + chlorine, ClCl | 115.4 | 113.1 |
| CCc1nc2ccc(S(=O)(=O)CCl)cc2[nH]1 + hydrogen chloride, Cl = CCc1nc2ccc(S(C)(=O)=O)cc2[nH]1 + chlorine, ClCl | 97.7 | 94.4 |
| CCc1nc2ccc(S(C)(=O)=O)c(Cl)c2[nH]1 + hydrogen chloride, Cl = CCc1nc2ccc(S(C)(=O)=O)cc2[nH]1 + chlorine, ClCl | 107.3 | 103.9 |
| CSc1ccc2nc(CCCl)[nH]c2c1 + hydrogen chloride, Cl = CCc1nc2ccc(SC)cc2[nH]1 + chlorine, ClCl | 122.0 | 117.7 |
| CCc1nc2ccc(S(C)=O)cc2[nH]1 + water, O = CCc1nc2ccc(SC)cc2[nH]1 + hydrogen peroxide, OO | 220.7 | 213.2 |
| CCc1nc2c(Cl)cc(SC)cc2[nH]1 + hydrogen chloride, Cl = CCc1nc2ccc(SC)cc2[nH]1 + chlorine, ClCl | 118.4 | 116.1 |
| CCc1nc2cc([N+](=O)[O-])c(SC)cc2[nH]1 + water, O = CCc1nc2ccc(SC)cc2[nH]1 + nitric acid, O[N+](=O)[O-] | 110.4 | 103.2 |
| CCc1nc2ccc(SC)c([N+](=O)[O-])c2[nH]1 + water, O = CCc1nc2ccc(SC)cc2[nH]1 + nitric acid, O[N+](=O)[O-] | 117.4 | 108.3 |
| CSc1ccc2nc(C(C)Cl)[nH]c2c1 + hydrogen chloride, Cl = CCc1nc2ccc(SC)cc2[nH]1 + chlorine, ClCl | 124.6 | 120.5 |
| ethane, CC + CSc1ccc2nc(C)[nH]c2c1 = CCc1nc2ccc(SC)cc2[nH]1 + methane, C | -10.2 | -5.4 |
| CCc1nc2cc(Cl)c(SC)cc2[nH]1 + hydrogen chloride, Cl = CCc1nc2ccc(SC)cc2[nH]1 + chlorine, ClCl | 117.9 | 114.7 |
| CCc1nc2cc([N+](=O)[O-])c([N+](=O)[O-])cc2[nH]1 + water, O = CCc1nc2ccc([N+](=O)[O-])cc2[nH]1 + nitric acid, O[N+](=O)[O-] | 82.9 | 76.3 |
| CC(Cl)c1nc2ccc([N+](=O)[O-])cc2[nH]1 + hydrogen chloride, Cl = CCc1nc2ccc([N+](=O)[O-])cc2[nH]1 + chlorine, ClCl | 123.4 | 118.8 |
| CCc1nc2c(Cl)cc([N+](=O)[O-])cc2[nH]1 + hydrogen chloride, Cl = CCc1nc2ccc([N+](=O)[O-])cc2[nH]1 + chlorine, ClCl | 113.8 | 111.5 |
| CCc1nc2c([N+](=O)[O-])cc([N+](=O)[O-])cc2[nH]1 + water, O = CCc1nc2ccc([N+](=O)[O-])cc2[nH]1 + nitric acid, O[N+](=O)[O-] | 99.3 | 93.3 |
| ethane, CC + Cc1nc2ccc([N+](=O)[O-])cc2[nH]1 = CCc1nc2ccc([N+](=O)[O-])cc2[nH]1 + methane, C | -9.2 | -4.4 |
| CCc1nc2ccc(N)cc2[nH]1 + 2 water, O = CCc1nc2ccc([N+](=O)[O-])cc2[nH]1 + 3 hydrogen, [H][H] | 446.2 | 433.5 |
| CCc1nc2cc(Cl)c([N+](=O)[O-])cc2[nH]1 + hydrogen chloride, Cl = CCc1nc2ccc([N+](=O)[O-])cc2[nH]1 + chlorine, ClCl | 88.7 | 86.7 |
| O=[N+]([O-])c1ccc2nc(CCCl)[nH]c2c1 + hydrogen chloride, Cl = CCc1nc2ccc([N+](=O)[O-])cc2[nH]1 + chlorine, ClCl | 122.1 | 117.7 |
| CCc1nc2cc([N+](=O)[O-])ccc2[nH]1 + water, O = CCc1nc2ccccc2[nH]1 + nitric acid, O[N+](=O)[O-] | 132.5 | 126.5 |
| ClCCc1nc2ccccc2[nH]1 + hydrogen chloride, Cl = CCc1nc2ccccc2[nH]1 + chlorine, ClCl | 122.9 | 118.9 |
| CCc1nc2cc(Cl)ccc2[nH]1 + hydrogen chloride, Cl = CCc1nc2ccccc2[nH]1 + chlorine, ClCl | 122.0 | 120.0 |
| CCc1nc2c(Cl)cccc2[nH]1 + hydrogen chloride, Cl = CCc1nc2ccccc2[nH]1 + chlorine, ClCl | 119.3 | 117.1 |
| CC(Cl)c1nc2ccccc2[nH]1 + hydrogen chloride, Cl = CCc1nc2ccccc2[nH]1 + chlorine, ClCl | 125.7 | 121.7 |
| ethane, CC + Cc1nc2ccccc2[nH]1 = CCc1nc2ccccc2[nH]1 + methane, C | -9.0 | -4.4 |
| CCc1nc2cccc([N+](=O)[O-])c2[nH]1 + water, O = CCc1nc2ccccc2[nH]1 + nitric acid, O[N+](=O)[O-] | 143.7 | 136.4 |
| CNC(=O)c1nc2ccc(N(C)C)cc2[nH]1 + water, O = CN(C)c1ccc2nc(C(=O)O)[nH]c2c1 + methylamine, CN | 43.7 | 41.5 |
| CN(C)c1cc([N+](=O)[O-])c2nc(C(=O)O)[nH]c2c1 + water, O = CN(C)c1ccc2nc(C(=O)O)[nH]c2c1 + nitric acid, O[N+](=O)[O-] | 108.9 | 103.4 |
| CN(C)c1ccc2nc[nH]c2c1 + carbon dioxide, O=C=O = CN(C)c1ccc2nc(C(=O)O)[nH]c2c1 | 3.3 | 48.1 |
| CN(C)c1cc2[nH]c(C(=O)O)nc2cc1[N+](=O)[O-] + water, O = CN(C)c1ccc2nc(C(=O)O)[nH]c2c1 + nitric acid, O[N+](=O)[O-] | 95.8 | 89.0 |
| CN(C)c1cc(Cl)c2nc(C(=O)O)[nH]c2c1 + hydrogen chloride, Cl = CN(C)c1ccc2nc(C(=O)O)[nH]c2c1 + chlorine, ClCl | 117.8 | 115.0 |
| CN(CCl)c1ccc2nc(C(=O)O)[nH]c2c1 + hydrogen chloride, Cl = CN(C)c1ccc2nc(C(=O)O)[nH]c2c1 + chlorine, ClCl | 137.9 | 132.5 |
| Cc1nc2ccc(N(C)C)cc2[nH]1 + formic acid, O=CO = CN(C)c1ccc2nc(C(=O)O)[nH]c2c1 + methane, C | -38.0 | -27.5 |
| COC(=O)c1nc2ccc(N(C)C)cc2[nH]1 + water, O = CN(C)c1ccc2nc(C(=O)O)[nH]c2c1 + methanol, CO | 10.9 | 5.1 |
| CN(C)c1cc2[nH]c(C(N)=O)nc2cc1Cl + hydrogen chloride, Cl = CN(C)c1ccc2nc(C(N)=O)[nH]c2c1 + chlorine, ClCl | 113.2 | 108.3 |
| Cc1nc2ccc(N(C)C)cc2[nH]1 + formamide, NC=O = CN(C)c1ccc2nc(C(N)=O)[nH]c2c1 + methane, C | -49.7 | -38.4 |
| CN(C)c1ccc2nc(C(N)=O)[nH]c2c1Cl + hydrogen chloride, Cl = CN(C)c1ccc2nc(C(N)=O)[nH]c2c1 + chlorine, ClCl | 115.3 | 110.7 |
| CN(C)c1ccc2nc(C(N)=O)[nH]c2c1[N+](=O)[O-] + water, O = CN(C)c1ccc2nc(C(N)=O)[nH]c2c1 + nitric acid, O[N+](=O)[O-] | 112.4 | 103.0 |
| CN(CCl)c1ccc2nc(C(N)=O)[nH]c2c1 + hydrogen chloride, Cl = CN(C)c1ccc2nc(C(N)=O)[nH]c2c1 + chlorine, ClCl | 139.4 | 136.3 |
| CN(C)c1cc2[nH]c(C(N)=O)nc2cc1[N+](=O)[O-] + water, O = CN(C)c1ccc2nc(C(N)=O)[nH]c2c1 + nitric acid, O[N+](=O)[O-] | 101.4 | 93.7 |
| CN(C)c1ccc2nc(C(=O)O)[nH]c2c1 + ammonia, N = CN(C)c1ccc2nc(C(N)=O)[nH]c2c1 + water, O | -18.6 | -20.2 |